Computed reaction enthalpies from bond strengths (isolated molecules, 298.15 K, bond dissociation enthalpies in kJ/mol, machine-learned potential, ±1.9 kJ/mol):

NCC1C=CCC1 + hydrogen fluoride (F) -> FC1C=CCC1 + methylamine (CN)
Broken: C-C in NCC1C=CCC1 280, F-H in hydrogen fluoride (F) 570
Formed: C-F in FC1C=CCC1 417, C-H in methylamine (CN) 388
ΔH = 850 - 805 = 45 kJ/mol